Deprotonation enthalpies of CCCNC(=O)c1cccc(C=O)c1 (calculated, isolated molecules, 298.15 K, machine-learned potential, ±2 kJ/mol)

ion formed: atom; deprotonation enthalpy (kJ/mol)
CCC[N-]C(=O)c1cccc(C=O)c1: N; 1447